Conformers of N#Cc1cccc(C(=O)[C@H]2CCC[C@H]3CN[C@@H](C#CN)[C@H]32)n1, calculated (gas phase, atoms numbered as in the SMILES, hydrogens last, ±0.4 kJ/mol)

conformer,shape,relative energy (kJ/mol)
1,C6-C7-C8-O9 -30°; C7-C8-C10-C11 -176°; C8 on C10 equatorial; C15 on C14 equatorial; C17 on C21 axial,0.00
2,C6-C7-C8-O9 -30°; C7-C8-C10-C11 -174°; C8 on C10 equatorial; C15 on C14 equatorial; C17 on C21 axial,1.27
3,C6-C7-C8-O9 -33°; C7-C8-C10-C11 -173°; C8 on C10 equatorial; C15 on C14 equatorial; C17 on C21 axial,3.23
4,C6-C7-C8-O9 -13°; C7-C8-C10-C11 170°,10.73